Bond dissociation enthalpies, calculated (isolated molecules, 298.15 K, ±2 kJ/mol)

O=CCC=CCC(=O)O:

| bond | radicals formed | bond dissociation enthalpy (kJ/mol) |
| --- | --- | --- |
| C-C | [CH]=O + [CH2]C=CCC(=O)O | 287.8 |
| C-C | [CH2]C=CCC=O + O=[C]O | 326.3 |
| C-H | O=C[CH]C=CCC(=O)O + [H] | 333.8 |
| C-H | O=CCC=C[CH]C(=O)O + [H] | 340.3 |
| C-H | O=[C]CC=CCC(=O)O + [H] | 373.2 |
| C-C | [CH2]C=O + [CH]=CCC(=O)O | 393.6 |
| C-C | [CH]=CCC=O + [CH2]C(=O)O | 406.6 |
| C-O | O=[C]CC=CCC=O + [OH] | 457.1 |
| C-H | O=CC[C]=CCC(=O)O + [H] | 458.5 |
| O-H | [O]C(=O)CC=CCC=O + [H] | 459.3 |
| C-H | O=CCC=[C]CC(=O)O + [H] | 462.0 |

C=CCOc1cnsn1:

| bond | radicals formed | bond dissociation enthalpy (kJ/mol) |
| --- | --- | --- |
| C-O | [CH2]C=C + [O]c1cnsn1 | 232.6 |
| C-H | C=C[CH]Oc1cnsn1 + [H] | 348.3 |
| C-C | [CH]=C + [CH2]Oc1cnsn1 | 415.6 |
| C-O | C=CC[O] + [c]1cnsn1 | 444.7 |
| C-H | C=[C]COc1cnsn1 + [H] | 458.8 |
| C-H | [CH]=CCOc1cnsn1 + [H] | 467.2 |
| C-H | C=CCOc1[c]nsn1 + [H] | 476.1 |

C1COC(C2CO2)C1:

| bond | radicals formed | bond dissociation enthalpy (kJ/mol) |
| --- | --- | --- |
| C-H | C1CO[C](C2CO2)C1 + [H] | 381.5 |
| C-C | [CH]1CCCO1 + [CH]1CO1 | 384.9 |
| C-H | [CH]1CCC(C2CO2)O1 + [H] | 394.0 |
| C-H | [CH]1COC(C2CO2)C1 + [H] | 413.5 |
| C-H | [CH]1CCOC1C1CO1 + [H] | 416.5 |
| C-H | C1COC([C]2CO2)C1 + [H] | 429.2 |
| C-H | [CH]1OC1C1CCCO1 + [H] | 435.9 |